**Computed reaction energies (gas phase, 298.15 K, ±0.6 kcal/mol)**

reaction: type | reaction enthalpy (kcal/mol) | Gibbs energy of reaction (kcal/mol)
- CCCC(=O)OOC + methane, C = ethane, CC + CCC(=O)OOC: exchange of groups with methane | 2.9 | 1.7
- CCCC(=O)OOC + chlorine, ClCl = CCCC(=O)OOCCl + hydrogen chloride, Cl: chlorination of a saturated carbon | -29.7 | -29.1
- CCCC(=O)OOC + chlorine, ClCl = COOC(=O)CC(C)Cl + hydrogen chloride, Cl: chlorination of a saturated carbon | -30.4 | -29.8
- CCCC(=O)OOC + hydrogen, [H][H] = CCCC(=O)O + methanol, CO: reduction of the peroxide with hydrogen | -73.5 | -77.1
- CCCOOC(C)=O + chlorine, ClCl = CC(=O)OOCCCCl + hydrogen chloride, Cl: chlorination of a saturated carbon | -29.7 | -28.6
- CCCOOC(C)=O + chlorine, ClCl = CCC(Cl)OOC(C)=O + hydrogen chloride, Cl: chlorination of a saturated carbon | -32.6 | -31.9
- CCCOOC(C)=O + methane, C = propane, CCC + COOC(C)=O: exchange of groups with methane | 5.8 | 4.3
- CCCOOC(C)=O + methane, C = ethane, CC + CCOOC(C)=O: exchange of groups with methane | 2.5 | 1.6
- COCCOOC(C)=O + methane, C = CCOOC(C)=O + dimethyl ether, COC: exchange of groups with methane | 5.4 | 2.8
- COCCOOC(C)=O + chlorine, ClCl = CC(=O)OOCCOCCl + hydrogen chloride, Cl: chlorination of a saturated carbon | -30.8 | -30.5
- COCCOOC(C)=O + hydrogen, [H][H] = acetic acid, CC(=O)O + COCCO: reduction of the peroxide with hydrogen | -74.8 | -79.1
- COCCOOC(C)=O + chlorine, ClCl = COCCOOC(=O)CCl + hydrogen chloride, Cl: chlorination of a saturated carbon | -20.4 | -19.6
- COOC(=O)CB(O)O + methane, C = CCB(O)O + COOC=O: exchange of groups with methane | 13.7 | 11.2
- COOC(=O)CB(O)O + hydrogen, [H][H] = methanol, CO + O=C(O)CB(O)O: reduction of the peroxide with hydrogen | -75.7 | -79.1
- COOC(=O)CB(O)O + methane, C = CB(O)O + COOC(C)=O: exchange of groups with methane | 3.8 | 0.3
- COOC(=O)CB(O)O + chlorine, ClCl = O=C(CB(O)O)OOCCl + hydrogen chloride, Cl: chlorination of a saturated carbon | -27.2 | -26.4